Relaxed molecules: calculated positions (bohr); atoms in no particular order

Positions:
H1 -4.814 0.358 4.271
H2 -2.308 -6.898 1.816
H3 2.552 7.253 -3.324
H4 5.633 1.196 -1.019
H5 3.493 1.936 1.479
H6 2.357 -1.269 -3.128
O7 3.543 6.289 -2.148
C8 -3.581 -0.748 3.079
C9 -0.305 -1.077 -0.111
C10 1.568 0.149 -1.855
C11 -2.162 -4.867 1.687
C12 -0.473 -3.700 0.044
H13 -1.793 2.416 1.305
C14 3.709 1.763 -0.560
C15 -3.684 -3.359 3.177
H16 -0.691 3.012 -4.509
C17 0.792 2.583 -3.176
H18 0.729 -4.854 -1.140
F19 -5.327 -4.461 4.772
C20 -1.887 0.377 1.421
C21 2.655 3.903 -2.079

Bonds of each atom but hydrogen, with their lengths:
O7: H3 1.815, C21 2.547
C8: H1 2.041, C15 2.615, C20 2.624
C9: C10 2.838, C12 2.633, C20 2.639
C10: H6 2.062, C9 2.838, C14 2.978, C17 2.876
C11: H2 2.040, C12 2.629, C15 2.610
C12: C9 2.633, C11 2.629, H18 2.044
C14: H4 2.058, H5 2.058, C10 2.978, C21 2.828
C15: C8 2.615, C11 2.610, F19 2.541
C17: C10 2.876, H16 2.040, C21 2.533
F19: C15 2.541
C20: C8 2.624, C9 2.639, H13 2.044
C21: O7 2.547, C14 2.828, C17 2.533

Double bond: C17=C21
Aromatic bonds: C8:C15, C8:C20, C9:C12, C9:C20, C11:C12, C11:C15

SMILES: OC1=C[C@H](c2ccc(F)cc2)C1

Atoms in the order of the SMILES: O7, C21, C17, C10, C9, C20, C8, C15, F19, C11, C12, C14

Positions:
H1 -2.986 -1.198 -4.072
H2 -3.689 -1.929 5.371
H3 -1.136 -0.713 3.556
H4 -3.699 3.750 -2.737
C5 5.029 -3.959 -1.907
H6 -3.386 7.314 3.157
C7 3.024 -2.317 -1.693
H8 8.812 -4.416 -0.193
C9 0.693 -2.474 -3.116
H10 -5.246 1.110 -1.330
O11 -1.342 1.011 -1.266
H12 5.012 -5.545 -3.193
C13 -3.357 6.297 1.388
H14 -3.026 7.355 -0.328
C15 -1.312 -0.939 -2.925
C16 -3.747 3.803 1.291
H17 7.813 -0.372 2.512
C18 -3.177 -0.880 3.679
C19 7.075 -3.352 -0.290
C20 6.600 -1.253 1.136
H21 0.564 -3.992 -4.478
C22 -3.647 2.408 -1.170
H23 -3.900 -1.880 2.038
S24 3.680 -0.005 0.523
S25 -4.652 2.173 4.048

Bonds of each atom but hydrogen, with their lengths:
C5: C7 2.600, H12 2.042, C19 2.678
C7: C5 2.600, C9 2.736, S24 3.269
C9: C7 2.736, C15 2.532, H21 2.044
O11: C15 2.560, C22 2.697
C13: H6 2.041, H14 2.043, C16 2.526
C15: H1 2.046, C9 2.532, O11 2.560
C16: C13 2.526, C22 2.831, S25 3.328
C18: H2 2.056, H3 2.052, H23 2.053, S25 3.411
C19: C5 2.678, H8 2.039, C20 2.582
C20: H17 2.035, C19 2.582, S24 3.234
C22: H4 2.064, H10 2.066, O11 2.697, C16 2.831
S24: C7 3.269, C20 3.234
S25: C16 3.328, C18 3.411

Double bonds: C9=C15, C13=C16
Aromatic bonds: C5:C7, C5:C19, C7:S24, C19:C20, C20:S24

SMILES: C=C(CO/C=C\c1cccs1)SC

Atoms in the order of the SMILES: C13, C16, C22, O11, C15, C9, C7, C5, C19, C20, S24, S25, C18

Positions:
H1 7.056 5.072 1.061
H2 3.074 4.296 3.388
C3 5.690 3.729 0.355
C4 2.192 0.265 -1.504
H5 -3.000 3.695 -0.198
C6 -0.762 1.065 2.147
C7 -5.063 -2.439 0.919
C8 -2.994 1.788 0.546
H9 4.808 -0.308 -4.553
H10 -2.738 -5.136 3.096
C11 6.175 2.428 -1.885
H12 0.679 -2.329 4.103
C13 -4.888 0.229 -0.013
C14 3.451 3.285 1.650
H15 -6.738 -2.587 2.141
H16 -7.312 -3.764 -2.233
C17 -0.898 -1.643 2.993
N18 10.347 3.242 -4.324
H19 0.823 -1.077 -2.217
H20 -6.417 0.891 -1.205
C21 -2.796 -3.199 2.432
H22 -0.740 2.276 3.826
C23 -5.608 -4.295 -1.218
C24 1.687 1.558 0.740
Cl25 -3.125 -4.403 -3.500
C26 8.482 2.877 -3.235
H27 -5.814 -6.205 -0.493
C28 4.418 0.690 -2.815

Bonds of each atom but hydrogen, with their lengths:
C3: H1 2.042, C11 2.635, C14 2.624
C4: H19 2.045, C24 2.639, C28 2.618
C6: C8 2.840, C17 2.840, H22 2.070, C24 2.867
C7: C13 2.832, H15 2.079, C21 2.829, C23 2.882
C8: H5 2.047, C6 2.840, C13 2.516
C11: C3 2.635, C26 2.710, C28 2.641
C13: C7 2.832, C8 2.516, H20 2.049
C14: H2 2.046, C3 2.624, C24 2.631
C17: C6 2.840, H12 2.047, C21 2.518
N18: C26 2.190
C21: C7 2.829, H10 2.048, C17 2.518
C23: C7 2.882, H16 2.053, Cl25 3.374, H27 2.053
C24: C4 2.639, C6 2.867, C14 2.631
Cl25: C23 3.374
C26: C11 2.710, N18 2.190
C28: C4 2.618, H9 2.042, C11 2.641

Double bonds: C8=C13, C17=C21
Triple bond: N18#C26
Aromatic bonds: C3:C11, C3:C14, C4:C24, C4:C28, C11:C28, C14:C24

SMILES: N#Cc1ccc([C@@H]2C=C[C@H](CCl)C=C2)cc1

Atoms in the order of the SMILES: N18, C26, C11, C3, C14, C24, C6, C17, C21, C7, C23, Cl25, C13, C8, C4, C28

Positions:
C1 4.354 7.194 -4.742
C2 -3.670 -5.355 2.775
N3 -6.551 -9.073 4.142
H4 3.939 7.797 -6.655
C5 1.089 0.760 0.616
C6 -0.577 -1.342 1.290
H7 -1.753 -5.148 6.344
C8 -2.346 -2.368 -0.389
C9 -3.882 -4.354 0.341
H10 6.300 6.556 -4.585
H11 -5.245 -5.141 -0.959
C12 -1.911 -4.361 4.467
H13 -2.525 -1.619 -2.279
O14 2.654 5.151 -4.236
H15 4.038 8.727 -3.412
C16 -5.263 -7.413 3.532
O17 4.452 4.825 -0.402
H18 -0.167 1.628 -3.118
C19 2.920 4.118 -1.934
C20 -0.384 -2.370 3.715
H21 0.983 -1.594 5.021
H22 2.442 1.349 2.037
C23 1.101 2.034 -1.570

Bonds of each atom but hydrogen, with their lengths:
C1: H4 2.048, H10 2.054, O14 2.706, H15 2.054
C2: C9 2.640, C12 2.635, C16 2.710
N3: C16 2.188
C5: C6 2.766, H22 2.049, C23 2.530
C6: C5 2.766, C8 2.646, C20 2.641
C8: C6 2.646, C9 2.615, H13 2.041
C9: C2 2.640, C8 2.615, H11 2.041
C12: C2 2.635, H7 2.041, C20 2.619
O14: C1 2.706, C19 2.537
C16: C2 2.710, N3 2.188
O17: C19 2.279
C19: O14 2.537, O17 2.279, C23 2.790
C20: C6 2.641, C12 2.619, H21 2.044
C23: C5 2.530, H18 2.042, C19 2.790

Double bonds: C5=C23, O17=C19
Triple bond: N3#C16
Aromatic bonds: C2:C9, C2:C12, C6:C8, C6:C20, C8:C9, C12:C20

SMILES: COC(=O)/C=C/c1ccc(C#N)cc1

Atoms in the order of the SMILES: C1, O14, C19, O17, C23, C5, C6, C8, C9, C2, C16, N3, C12, C20